# Bond dissociation enthalpy by substituent (calculated, isolated molecules, 298.15 K, machine-learned potential, ±0.5 kcal/mol)

| substituent | molecule | product | bond dissociation enthalpy (kcal/mol) |
| --- | --- | --- | --- |
| cyclopropyl | Clc1ccncc1C1CC1 | Clc1[c]cncc1C1CC1 + [H] | 114.6 |
| acetoxy | CC(=O)Oc1cnccc1Cl | CC(=O)Oc1cnc[c]c1Cl + [H] | 114.7 |
| H | Clc1ccncc1 | Clc1[c]cncc1 + [H] | 115.0 |
| methylsulfonyl | CS(=O)(=O)c1cnccc1Cl | CS(=O)(=O)c1cnc[c]c1Cl + [H] | 115.2 |
| nitro | O=[N+]([O-])c1cnccc1Cl | O=[N+]([O-])c1cnc[c]c1Cl + [H] | 115.4 |

| substituent | molecule | product | bond dissociation enthalpy (kcal/mol) |
| --- | --- | --- | --- |
| ethynyl | C#Cc1nc(C)cs1 | C#Cc1nc(C)[c]s1 + [H] | 118.1 |
| acetyl | CC(=O)c1nc(C)cs1 | CC(=O)c1nc(C)[c]s1 + [H] | 118.1 |
| benzyl | Cc1csc(Cc2ccccc2)n1 | Cc1[c]sc(Cc2ccccc2)n1 + [H] | 118.1 |
| carbamoyl | Cc1csc(C(N)=O)n1 | Cc1[c]sc(C(N)=O)n1 + [H] | 118.5 |
| H | Cc1cscn1 | Cc1[c]scn1 + [H] | 118.6 |